Calculated bond dissociation enthalpies (gas phase, 298.15 K, from a machine-learned potential, ±0.5 kcal/mol):

**COP(OC)OCO**

| bond | radicals formed | bond dissociation enthalpy (kcal/mol) |
| --- | --- | --- |
| C-O | [CH3] (methyl radical) + COP([O])OCO | 56.5 |
| O-P | C[O] (methoxy radical) + CO[P]OCO | 95.3 |
| O-P | CO[P]OC + [O]CO | 94.6 |
| C-O | COP([O])OC + [CH2]O | 62.4 |
| C-O | [CH2]OP(OC)OC + [OH] (hydroxyl radical) | 99.4 |
| C-H | [CH2]OP(OC)OCO + [H] (hydrogen atom) | 98.0 |
| C-H | COP(OC)O[CH]O + [H] (hydrogen atom) | 95.6 |
| O-H | COP(OC)OC[O] + [H] (hydrogen atom) | 105.5 |

**COP(OC)OCOC(C)=O**

| bond | radicals formed | bond dissociation enthalpy (kcal/mol) |
| --- | --- | --- |
| C-O | [CH3] (methyl radical) + COP([O])OCOC(C)=O | 58.6 |
| O-P | C[O] (methoxy radical) + CO[P]OCOC(C)=O | 95.2 |
| O-P | CO[P]OC + CC(=O)OC[O] | 93.9 |
| C-O | COP([O])OC + [CH2]OC(C)=O | 61.4 |
| C-O | [CH2]OP(OC)OC + CC([O])=O | 90.3 |
| C-O | COP(OC)OC[O] + C[C]=O (acetyl radical) | 96.5 |
| C-C | COP(OC)OCO[C]=O + [CH3] (methyl radical) | 94.4 |
| C-H | [CH2]OP(OC)OCOC(C)=O + [H] (hydrogen atom) | 98.1 |
| C-H | COP(OC)O[CH]OC(C)=O + [H] (hydrogen atom) | 99.6 |
| C-H | [CH2]C(=O)OCOP(OC)OC + [H] (hydrogen atom) | 98.6 |